Tautomers, computed (gas phase, 298.15 K, ±0.4 kcal/mol)

tautomer A	tautomer B	ΔH (A to B) (kcal/mol)	ΔG (A to B) (kcal/mol)
C=CCC(C)C=CO	C=CCC(C)CC=O	-8.9	-8.8
OC=C1CCC(Br)C(F)C1	O=CC1CCC(Br)C(F)C1	-8.2	-7.9